Electron affinities of radicals (computed, gas phase, 298.15 K, ±0.6 kcal/mol)

radical	anion	electron affinity (kcal/mol)
[CH2]C(=O)c1ccc(CC)cc1	[CH2-]C(=O)c1ccc(CC)cc1	46.7
O=Cc1cccc(C=C[CH]C(=O)O)c1	O=Cc1cccc(C=C[CH-]C(=O)O)c1	53.4
[C]#Cc1ccc2ccc(C#C)nc2c1	[C-]#Cc1ccc2ccc(C#C)nc2c1	79.8
[C]#Cc1ccc2ccc(C#C)cc2n1	[C-]#Cc1ccc2ccc(C#C)cc2n1	83.9
[O]C(=O)CC=Cc1cccc(C=O)c1	O=Cc1cccc(C=CCC(=O)[O-])c1	89.4